## Geometry (computed, isolated molecules, Å, at the energy minimum)

37
C10H18N6O3
H 3.560 3.133 0.640
H 3.080 2.533 2.230
N 0.231 -1.847 0.588
C 0.162 -0.478 0.742
O 0.105 -3.358 -2.354
N 2.320 4.425 1.701
H 0.787 3.558 -1.069
C 0.815 0.246 1.867
C 1.509 2.417 0.646
H 0.363 -0.060 2.809
N -0.466 -4.401 -0.326
H -3.189 -2.214 -0.334
H -0.379 -5.254 -0.861
C -0.730 -3.336 -1.230
O 0.012 2.392 2.500
H -0.425 -2.953 -3.061
H -3.040 -3.074 -3.389
C 0.689 1.754 1.722
N -2.117 -3.465 -1.685
C -0.465 -2.032 -0.486
H 1.870 -0.039 1.883
H 0.891 5.684 0.802
H -0.256 3.638 0.349
H -2.677 -1.715 -2.532
C 0.779 3.620 0.017
H -2.836 -3.869 0.224
H -4.075 -3.594 -1.011
N -0.534 0.136 -0.172
H 2.245 5.212 -0.223
H 1.688 4.360 2.491
N -2.336 -2.630 -2.817
H 0.386 -4.229 0.189
H 1.821 1.680 -0.091
C 2.735 3.077 1.351
C -3.108 -3.266 -0.636
O -0.962 -0.908 -1.009
C 1.546 4.858 0.536

Structure: CN(N)[C@@](N)(O)c1nc(CC(=O)[C@H]2CCNC2)no1

11
C3H6FN
H 1.516 0.460 1.261
H 0.975 0.440 -1.105
H -1.106 1.661 -0.975
N 1.661 -0.361 0.687
H 1.503 -1.160 1.287
C 0.706 -0.364 -0.420
H -1.184 -0.983 0.600
H 0.843 -1.297 -0.966
F -2.732 0.983 0.013
C -0.731 -0.217 -0.017
C -1.452 0.837 -0.366

Structure: NC/C=C/F

11
C3H6FN
H 0.174 -1.669 0.455
H -0.612 -0.331 -1.607
N 1.332 0.205 -1.137
C -0.873 -0.287 1.556
C -0.087 0.151 -0.781
C -0.257 -0.678 0.451
H 1.844 0.714 -0.428
H -0.993 -0.876 2.452
H 1.454 0.710 -2.004
H -0.547 1.130 -0.627
F -1.435 0.931 1.671

Structure: NC/C=C\F

26
C11H12O3
C 1.738 -1.204 2.827
H 2.187 0.196 1.256
O -2.338 2.737 -2.543
C -1.505 1.677 -2.586
H 0.708 0.563 -3.013
H -0.883 -3.349 2.818
H 1.053 -2.693 4.215
C -0.212 -2.570 2.485
C 0.132 -0.233 -0.470
H -0.373 -0.921 -1.159
H -0.222 2.872 -1.397
C -0.432 -1.942 1.264
H -1.271 -2.239 0.647
O -1.704 0.726 -3.298
H -3.057 2.541 -3.157
C -0.370 1.818 -1.609
H 1.730 1.826 -2.280
O 1.328 0.244 -1.067
C -0.706 1.037 -0.317
C 0.425 -0.937 0.821
H -0.357 1.589 0.554
C 0.875 -2.202 3.269
H 2.590 -0.922 3.429
C 0.919 1.126 -2.101
C 1.514 -0.571 1.610
H -1.769 0.833 -0.198

Structure: O=C(O)[C@@H]1CO[C@@H](c2ccccc2)C1

15
C6H6FNO
H 0.724 1.752 -0.294
C -1.255 -0.194 -0.167
N -4.554 -1.172 -0.762
C 0.963 0.927 0.381
H -1.728 0.739 0.106
H 2.863 0.476 -0.540
H 2.714 -0.089 1.130
C -3.399 -1.197 -0.676
H 0.580 1.215 1.363
O 0.806 -1.331 -0.371
C 0.231 -0.303 -0.081
H -1.479 -2.168 -0.843
C 2.456 0.711 0.441
C -1.976 -1.245 -0.576
F 3.054 1.879 0.888

Structure: N#C/C=C/C(=O)CCF

29
C14H14S
H 4.183 0.985 -1.468
C 1.124 -0.457 -1.083
C 0.365 0.467 -1.819
C 3.116 0.848 -1.569
C 2.499 -0.247 -0.976
C -1.989 1.371 -0.735
H 3.093 -0.959 -0.415
H 1.285 -2.332 -0.104
S -1.386 0.263 -2.032
C 0.493 -1.639 -0.393
C -0.302 -1.250 0.833
H -1.651 2.387 -0.921
H -2.354 -0.236 3.969
C 0.238 -0.389 1.789
C -2.328 -1.381 2.152
C 2.358 1.756 -2.297
H -3.075 1.337 -0.784
H -3.329 -1.767 2.284
H -1.660 1.031 0.244
C -0.494 -0.028 2.915
C -1.591 -1.742 1.028
H -0.166 -2.165 -1.083
H 2.828 2.606 -2.771
H 1.233 0.012 1.643
C 0.989 1.557 -2.426
C -1.781 -0.521 3.098
H -2.026 -2.395 0.283
H 0.388 2.244 -3.005
H -0.061 0.642 3.644

Structure: CSc1ccccc1Cc1ccccc1